Bonds broken and formed, calculated (isolated molecules, 298.15 K, bond dissociation enthalpies in kcal/mol, from a machine-learned potential, ±0.5 kcal/mol)

C=Cc1cncnc1 + water, O -> vinyl alcohol, C=CO + pyrimidine, c1cncnc1
Broken: C-C in C=Cc1cncnc1 117.0, O-H in water, O 118.6
Formed: C-O in vinyl alcohol, C=CO 109.7, C-H in pyrimidine, c1cncnc1 114.1
ΔH = 235.6 - 223.8 = 11.8 kcal/mol